Conformers, computed (isolated molecules, atoms numbered as in the SMILES, hydrogens last, ±0.4 kJ/mol):

CC#Cc1nccc(OC(F)(F)F)n1:

| conformer | shape | ΔE (kJ/mol) |
| --- | --- | --- |
| 1 | C7-C8-O9-C10 180°; C8-O9-C10-F11 -180° | 0.00 |
| 2 | C7-C8-O9-C10 -179°; C8-O9-C10-F11 -62° | 0.00 |
| 3 | C7-C8-O9-C10 0°; C8-O9-C10-F11 180° | 6.62 |

CC#Cc1nccc(S(C)(=O)=O)n1:

| conformer | shape | ΔE (kJ/mol) |
| --- | --- | --- |
| 1 | C7-C8-S9-C10 -140° | 0.00 |
| 2 | C7-C8-S9-C10 -139° | 0.00 |

CC(=O)Cc1ccnc(-c2ccc(Cl)cc2)n1:

| conformer | shape | ΔE (kJ/mol) |
| --- | --- | --- |
| 1 | C1-C2-C4-C5 -82°; C2-C4-C5-C6 -85°; N8-C9-C10-C11 -178° | 0.00 |
| 2 | C1-C2-C4-C5 81°; C2-C4-C5-C6 91°; N8-C9-C10-C11 -1° | 0.04 |